## Geometry and vibrations of CC(=O)[C@@H]1C[C@](C)(CN[C@H]2CCCc3cncnc32)CCO1, C17H25N3O2, computed (gas phase, Å, at the energy minimum)

Frequencies (harmonic, cm-1): 12, 20, 33, 42, 74, 92, 111, 134, 146, 159, 175, 198, 214, 238, 241, 266, 302, 323, 338, 344, 368, 374, 399, 417, 423, 431, 466, 502, 520, 534, 553, 589, 596, 617, 638, 665, 741, 751, 782, 821, 825, 851, 873, 875, 888, 897, 911, 942, 952, 967, 977, 986, 999, 1007, 1010, 1021, 1039, 1052, 1063, 1084, 1093, 1119, 1139, 1140, 1151, 1177, 1184, 1197, 1200, 1213, 1222, 1234, 1248, 1263, 1269, 1275, 1286, 1290, 1305, 1308, 1344, 1346, 1367, 1371, 1376, 1384, 1388, 1388, 1394, 1397, 1402, 1416, 1420, 1436, 1466, 1472, 1475, 1475, 1480, 1482, 1492, 1500, 1502, 1507, 1515, 1523, 1527, 1603, 1626, 1772, 2942, 2981, 2998, 3004, 3020, 3020, 3028, 3030, 3033, 3053, 3053, 3074, 3077, 3085, 3091, 3100, 3102, 3104, 3108, 3116, 3125, 3152, 3169, 3188, 3503
Zero-point energy: 256.2 kcal/mol
Entropy at 298.15 K (vibrations below 60 cm^-1 counted as 60): 615.3 J/(mol K)
Rotational constants (GHz): 0.529, 0.142, 0.128

47
CC(=O)[C@@H]1C[C@](C)(CN[C@H]2CCCc3cncnc32)CCO1 C17H25N3O2
H -4.922 -0.220 -1.709
C -3.893 -0.518 -1.508
N -0.354 -3.699 -2.720
H -4.232 -2.318 -2.630
N -0.568 -2.900 -0.487
C -2.175 -2.253 -2.127
C 2.855 1.939 1.458
C 4.116 1.612 2.240
O 3.159 1.980 0.078
H -2.204 0.573 0.810
H -3.326 -1.110 -3.514
H 2.350 2.364 -1.724
H -2.245 -1.929 1.185
C 0.025 -3.604 -1.446
C -1.662 -2.208 -0.830
H 4.964 0.181 0.901
C -0.265 2.306 1.462
H 0.227 -1.016 0.705
H -1.790 -3.098 -4.066
N -1.589 -0.085 0.346
C -0.335 -0.166 1.089
H -0.602 2.127 2.486
C 1.791 0.887 1.763
H 5.648 1.780 0.773
C 0.912 1.284 -0.528
C 5.283 1.043 1.487
H -0.507 -0.359 2.160
O 4.128 1.788 3.439
C -2.306 -1.362 0.247
H 2.518 2.926 1.796
H 1.575 0.904 2.832
H 1.662 3.314 -0.402
H 6.064 0.767 2.188
H -1.138 2.504 0.839
H -3.268 0.372 -1.593
C -3.765 -1.085 -0.099
C -3.450 -1.559 -2.528
C 2.012 2.315 -0.692
H -4.334 -2.015 -0.022
C -1.458 -3.024 -3.036
H 0.335 3.214 1.471
H 2.210 -0.096 1.522
H 0.040 1.568 -1.119
H 1.273 0.330 -0.920
C 0.513 1.097 0.941
H -4.182 -0.396 0.639
H 0.909 -4.159 -1.161